Electron affinities of radicals, calculated (gas phase, 298.15 K, ±0.6 kcal/mol):

radical,anion,electron affinity (kcal/mol)
[NH]Nc1c(F)c(Cl)cc(C#Cc2ccccc2)c1OC(F)(F)F,[NH-]Nc1c(F)c(Cl)cc(C#Cc2ccccc2)c1OC(F)(F)F,29.3
N[N]c1c(F)c(Cl)cc(C#Cc2ccccc2)c1OC(F)(F)F,N[N-]c1c(F)c(Cl)cc(C#Cc2ccccc2)c1OC(F)(F)F,45.7
[CH2]C(=O)Oc1ncccc1[N+](=O)[O-],[CH2-]C(=O)Oc1ncccc1[N+](=O)[O-],58.5
CP(C)[C]1COC1=O,CP(C)[C-]1COC1=O,50.6
[C]#CCC=C(C)O,[C-]#CCC=C(C)O,78.9
C#CCC=C(C)[O],C#CCC=C(C)[O-],44.5
O=C([CH]c1cccs1)C(=O)CC(F)(F)F,O=C([CH-]c1cccs1)C(=O)CC(F)(F)F,62.4
O=C([CH]C(F)(F)F)C(=O)Cc1cccs1,O=C([CH-]C(F)(F)F)C(=O)Cc1cccs1,77.4
CC(C)([CH]C(N)=O)Cc1ccccc1,CC(C)([CH-]C(N)=O)Cc1ccccc1,41.2
CC(C)(CC([NH])=O)Cc1ccccc1,CC(C)(CC([NH-])=O)Cc1ccccc1,71.0